# Bond dissociation enthalpies (calculated, gas phase, 298.15 K, ±0.5 kcal/mol)

## O=C(O)c1cc(C(F)(F)F)on1

bond: radicals formed | bond dissociation enthalpy (kcal/mol)
C-H: O=C(O)c1[c]c(C(F)(F)F)on1 + [H] | 124.2
C-F: O=C(O)c1cc([C](F)F)on1 + [F] | 117.8
O-H: [O]C(=O)c1cc(C(F)(F)F)on1 + [H] | 112.3
C-C: O=C(O)c1c[c]on1 + F[C](F)F | 111.6
C-O: O=[C]c1cc(C(F)(F)F)on1 + [OH] | 110.1
C-C: O=[C]O + FC(F)(F)c1c[c]no1 | 106.8

## O=C(O)c1cc(F)on1

C-F: O=C(O)c1c[c]on1 + [F] | 129.4
C-H: O=C(O)c1[c]c(F)on1 + [H] | 124.6
O-H: [O]C(=O)c1cc(F)on1 + [H] | 111.9
C-O: O=[C]c1cc(F)on1 + [OH] | 109.8
C-C: O=[C]O + Fc1c[c]no1 | 105.9

## O=C(O)c1cc(O)no1

C-H: O=C(O)c1[c]c(O)no1 + [H] | 123.5
C-O: O=C(O)c1c[c]no1 + [OH] | 117.9
O-H: [O]C(=O)c1cc(O)no1 + [H] | 111.8
C-O: O=[C]c1cc(O)no1 + [OH] | 109.8
C-C: O=[C]O + Oc1c[c]on1 | 108.2
O-H: [O]c1cc(C(=O)O)on1 + [H] | 95.0